Enthalpies of homolysis (calculated, gas phase, 298.15 K, from a machine-learned potential, ±0.5 kcal/mol)

COC(=O)CC=CC(=O)O:

{"bond": "C-H", "radicals_formed": "COC(=O)CC=[C]C(=O)O + [H] (hydrogen atom)", "enthalpy_of_homolysis_kcal_per_mol": 112.7}
{"bond": "C-H", "radicals_formed": "COC(=O)C[C]=CC(=O)O + [H] (hydrogen atom)", "enthalpy_of_homolysis_kcal_per_mol": 110.1}
{"bond": "O-H", "radicals_formed": "COC(=O)CC=CC([O])=O + [H] (hydrogen atom)", "enthalpy_of_homolysis_kcal_per_mol": 109.8}
{"bond": "C-O", "radicals_formed": "COC(=O)CC=C[C]=O + [OH] (hydroxyl radical)", "enthalpy_of_homolysis_kcal_per_mol": 108.7}
{"bond": "C-C", "radicals_formed": "[CH]=CCC(=O)OC + O=[C]O", "enthalpy_of_homolysis_kcal_per_mol": 105.0}
{"bond": "C-O", "radicals_formed": "C[O] (methoxy radical) + O=[C]CC=CC(=O)O", "enthalpy_of_homolysis_kcal_per_mol": 100.6}
{"bond": "C-H", "radicals_formed": "[CH2]OC(=O)CC=CC(=O)O + [H] (hydrogen atom)", "enthalpy_of_homolysis_kcal_per_mol": 99.9}
{"bond": "C-C", "radicals_formed": "[CH2]C(=O)OC + [CH]=CC(=O)O", "enthalpy_of_homolysis_kcal_per_mol": 98.2}
{"bond": "C-O", "radicals_formed": "[CH3] (methyl radical) + [O]C(=O)CC=CC(=O)O", "enthalpy_of_homolysis_kcal_per_mol": 88.8}
{"bond": "C-H", "radicals_formed": "COC(=O)[CH]C=CC(=O)O + [H] (hydrogen atom)", "enthalpy_of_homolysis_kcal_per_mol": 81.7}
{"bond": "C-C", "radicals_formed": "CO[C]=O + [CH2]C=CC(=O)O", "enthalpy_of_homolysis_kcal_per_mol": 76.1}

CS(=O)(=O)CNC(=O)CN:

{"bond": "N-H", "radicals_formed": "CS(=O)(=O)C[N]C(=O)CN + [H] (hydrogen atom)", "enthalpy_of_homolysis_kcal_per_mol": 112.5}
{"bond": "C-H", "radicals_formed": "[CH2]S(=O)(=O)CNC(=O)CN + [H] (hydrogen atom)", "enthalpy_of_homolysis_kcal_per_mol": 104.0}
{"bond": "C-N", "radicals_formed": "[CH2]S(C)(=O)=O + [NH]C(=O)CN", "enthalpy_of_homolysis_kcal_per_mol": 101.3}
{"bond": "N-H", "radicals_formed": "CS(=O)(=O)CNC(=O)C[NH] + [H] (hydrogen atom)", "enthalpy_of_homolysis_kcal_per_mol": 100.4}
{"bond": "C-N", "radicals_formed": "CS(=O)(=O)C[NH] + NC[C]=O", "enthalpy_of_homolysis_kcal_per_mol": 99.4}
{"bond": "C-H", "radicals_formed": "CS(=O)(=O)[CH]NC(=O)CN + [H] (hydrogen atom)", "enthalpy_of_homolysis_kcal_per_mol": 95.5}
{"bond": "C-H", "radicals_formed": "CS(=O)(=O)CNC(=O)[CH]N + [H] (hydrogen atom)", "enthalpy_of_homolysis_kcal_per_mol": 86.3}
{"bond": "C-C", "radicals_formed": "CS(=O)(=O)CN[C]=O + [CH2]N", "enthalpy_of_homolysis_kcal_per_mol": 84.8}
{"bond": "C-N", "radicals_formed": "[CH2]C(=O)NCS(C)(=O)=O + [NH2] (amino radical)", "enthalpy_of_homolysis_kcal_per_mol": 84.4}
{"bond": "C-S", "radicals_formed": "[CH3] (methyl radical) + NCC(=O)NC[S](=O)=O", "enthalpy_of_homolysis_kcal_per_mol": 71.8}
{"bond": "C-S", "radicals_formed": "C[S](=O)=O + [CH2]NC(=O)CN", "enthalpy_of_homolysis_kcal_per_mol": 65.9}

CSC(Cc1ccc(Cl)cc1)C(=O)O:

{"bond": "C-H", "radicals_formed": "CSC(Cc1c[c]c(Cl)cc1)C(=O)O + [H] (hydrogen atom)", "enthalpy_of_homolysis_kcal_per_mol": 114.4}
{"bond": "C-H", "radicals_formed": "CSC(Cc1[c]cc(Cl)cc1)C(=O)O + [H] (hydrogen atom)", "enthalpy_of_homolysis_kcal_per_mol": 112.7}
{"bond": "C-O", "radicals_formed": "CSC([C]=O)Cc1ccc(Cl)cc1 + [OH] (hydroxyl radical)", "enthalpy_of_homolysis_kcal_per_mol": 109.2}
{"bond": "O-H", "radicals_formed": "CSC(Cc1ccc(Cl)cc1)C([O])=O + [H] (hydrogen atom)", "enthalpy_of_homolysis_kcal_per_mol": 105.6}
{"bond": "C-C", "radicals_formed": "[CH2]C(SC)C(=O)O + Clc1cc[c]cc1", "enthalpy_of_homolysis_kcal_per_mol": 103.4}
{"bond": "C-Cl", "radicals_formed": "CSC(Cc1cc[c]cc1)C(=O)O + [Cl] (chlorine atom)", "enthalpy_of_homolysis_kcal_per_mol": 97.1}
{"bond": "C-H", "radicals_formed": "[CH2]SC(Cc1ccc(Cl)cc1)C(=O)O + [H] (hydrogen atom)", "enthalpy_of_homolysis_kcal_per_mol": 94.5}
{"bond": "C-H", "radicals_formed": "CSC([CH]c1ccc(Cl)cc1)C(=O)O + [H] (hydrogen atom)", "enthalpy_of_homolysis_kcal_per_mol": 87.9}
{"bond": "C-H", "radicals_formed": "CS[C](Cc1ccc(Cl)cc1)C(=O)O + [H] (hydrogen atom)", "enthalpy_of_homolysis_kcal_per_mol": 85.7}
{"bond": "C-C", "radicals_formed": "CS[CH]Cc1ccc(Cl)cc1 + O=[C]O", "enthalpy_of_homolysis_kcal_per_mol": 85.2}
{"bond": "C-S", "radicals_formed": "[CH3] (methyl radical) + O=C(O)C([S])Cc1ccc(Cl)cc1", "enthalpy_of_homolysis_kcal_per_mol": 75.6}
{"bond": "C-S", "radicals_formed": "C[S] + O=C(O)[CH]Cc1ccc(Cl)cc1", "enthalpy_of_homolysis_kcal_per_mol": 66.3}
{"bond": "C-C", "radicals_formed": "CS[CH]C(=O)O + [CH2]c1ccc(Cl)cc1", "enthalpy_of_homolysis_kcal_per_mol": 63.5}